Computed bond lengths and angles (isolated molecules, atoms numbered as in the SMILES, hydrogens last):

FC(F)(F)[C@H]1CC[C@H]2OCS[C@H]21

{"bond": "F1-C2", "length_angstrom": 1.341}
{"bond": "C2-F3", "length_angstrom": 1.332}
{"bond": "C2-F4", "length_angstrom": 1.344}
{"bond": "C2-C5", "length_angstrom": 1.509}
{"bond": "C5-C6", "length_angstrom": 1.527}
{"bond": "C6-C7", "length_angstrom": 1.526}
{"bond": "C7-C8", "length_angstrom": 1.520}
{"bond": "C8-O9", "length_angstrom": 1.418}
{"bond": "O9-C10", "length_angstrom": 1.397}
{"bond": "C10-S11", "length_angstrom": 1.821}
{"bond": "S11-C12", "length_angstrom": 1.818}
{"bond": "C12-C5", "length_angstrom": 1.548}
{"bond": "C12-C8", "length_angstrom": 1.560}
{"bond": "C5-H13", "length_angstrom": 1.093}
{"bond": "C6-H14", "length_angstrom": 1.089}
{"bond": "C6-H15", "length_angstrom": 1.087}
{"bond": "C7-H16", "length_angstrom": 1.087}
{"bond": "C7-H17", "length_angstrom": 1.091}
{"bond": "C8-H18", "length_angstrom": 1.093}
{"bond": "C10-H19", "length_angstrom": 1.093}
{"bond": "C10-H20", "length_angstrom": 1.086}
{"bond": "C12-H21", "length_angstrom": 1.087}

{"angle": "F1-C2-F3", "value_degrees": 107.5}
{"angle": "F1-C2-F4", "value_degrees": 106.9}
{"angle": "F1-C2-C5", "value_degrees": 111.5}
{"angle": "F3-C2-F4", "value_degrees": 106.7}
{"angle": "F3-C2-C5", "value_degrees": 114.0}
{"angle": "F4-C2-C5", "value_degrees": 109.9}
{"angle": "C2-C5-C6", "value_degrees": 114.3}
{"angle": "C2-C5-C12", "value_degrees": 117.4}
{"angle": "C6-C5-C12", "value_degrees": 105.2}
{"angle": "C5-C6-C7", "value_degrees": 101.7}
{"angle": "C6-C7-C8", "value_degrees": 103.3}
{"angle": "C7-C8-O9", "value_degrees": 107.8}
{"angle": "C7-C8-C12", "value_degrees": 105.8}
{"angle": "O9-C8-C12", "value_degrees": 108.8}

FC(F)(F)[C@H]1CC[C@H]2SCSC[C@H]2C1

{"bond": "F1-C2", "length_angstrom": 1.341}
{"bond": "C2-F3", "length_angstrom": 1.341}
{"bond": "C2-F4", "length_angstrom": 1.339}
{"bond": "C2-C5", "length_angstrom": 1.509}
{"bond": "C5-C6", "length_angstrom": 1.527}
{"bond": "C6-C7", "length_angstrom": 1.526}
{"bond": "C7-C8", "length_angstrom": 1.528}
{"bond": "C8-S9", "length_angstrom": 1.819}
{"bond": "S9-C10", "length_angstrom": 1.801}
{"bond": "C10-S11", "length_angstrom": 1.799}
{"bond": "S11-C12", "length_angstrom": 1.805}
{"bond": "C12-C13", "length_angstrom": 1.527}
{"bond": "C13-C14", "length_angstrom": 1.525}
{"bond": "C14-C5", "length_angstrom": 1.528}
{"bond": "C13-C8", "length_angstrom": 1.533}
{"bond": "C5-H15", "length_angstrom": 1.094}
{"bond": "C6-H16", "length_angstrom": 1.091}
{"bond": "C6-H17", "length_angstrom": 1.089}
{"bond": "C7-H18", "length_angstrom": 1.090}
{"bond": "C7-H19", "length_angstrom": 1.094}
{"bond": "C8-H20", "length_angstrom": 1.094}
{"bond": "C10-H21", "length_angstrom": 1.088}
{"bond": "C10-H22", "length_angstrom": 1.091}
{"bond": "C12-H23", "length_angstrom": 1.090}
{"bond": "C12-H24", "length_angstrom": 1.092}
{"bond": "C13-H25", "length_angstrom": 1.099}
{"bond": "C14-H26", "length_angstrom": 1.091}
{"bond": "C14-H27", "length_angstrom": 1.090}

{"angle": "F1-C2-F3", "value_degrees": 106.8}
{"angle": "F1-C2-F4", "value_degrees": 107.0}
{"angle": "F1-C2-C5", "value_degrees": 111.7}
{"angle": "F3-C2-F4", "value_degrees": 107.0}
{"angle": "F3-C2-C5", "value_degrees": 111.6}
{"angle": "F4-C2-C5", "value_degrees": 112.4}
{"angle": "C2-C5-C6", "value_degrees": 111.0}
{"angle": "C2-C5-C14", "value_degrees": 111.0}
{"angle": "C6-C5-C14", "value_degrees": 111.2}
{"angle": "C5-C6-C7", "value_degrees": 110.4}
{"angle": "C6-C7-C8", "value_degrees": 112.5}
{"angle": "C7-C8-S9", "value_degrees": 107.8}
{"angle": "C7-C8-C13", "value_degrees": 110.1}
{"angle": "S9-C8-C13", "value_degrees": 114.1}